Vibrations, computed (gas phase, harmonic)

C=C[C@H](OC/C=C/CC(C)=O)C1CC1, C12H18O2:

Harmonic vibrations (cm^-1): 15, 30, 37, 59, 75, 78, 93, 114, 137, 184, 219, 234, 281, 309, 320, 335, 401, 419, 452, 509, 554, 587, 666, 703, 755, 792, 812, 821, 851, 866, 920, 946, 947, 950, 998, 1004, 1020, 1038, 1045, 1046, 1056, 1059, 1083, 1115, 1138, 1156, 1171, 1175, 1195, 1208, 1234, 1257, 1269, 1287, 1307, 1326, 1329, 1344, 1358, 1394, 1412, 1435, 1463, 1464, 1466, 1475, 1487, 1512, 1517, 1691, 1730, 1775, 2971, 2979, 3012, 3021, 3043, 3112, 3116, 3140, 3149, 3150, 3152, 3157, 3164, 3170, 3176, 3234, 3238, 3250
Zero-point energy: 172.6 kcal/mol
Entropy at 298.15 K (vibrations below 60 cm^-1 counted as 60): 541.2 J/(mol K)
Rotational constants (GHz): 1.052, 0.298, 0.267

C[C@]1(Cl)[C@H](C(=O)O)CCC[C@H]([C@@](O)(F)S(N)(=O)=O)[C@H]1C(F)(F)F, C11H16ClF4NO5S:

Harmonic vibrations (cm^-1): 26, 49, 54, 59, 71, 85, 112, 124, 141, 159, 183, 198, 200, 210, 230, 244, 249, 272, 282, 303, 308, 318, 321, 328, 344, 359, 369, 387, 421, 446, 459, 474, 500, 523, 527, 538, 551, 576, 588, 620, 624, 632, 673, 701, 719, 753, 789, 792, 855, 878, 890, 900, 909, 934, 986, 990, 1018, 1040, 1070, 1077, 1089, 1099, 1126, 1139, 1147, 1161, 1175, 1189, 1210, 1219, 1243, 1251, 1273, 1287, 1295, 1314, 1334, 1358, 1373, 1377, 1397, 1401, 1410, 1415, 1425, 1428, 1443, 1451, 1487, 1493, 1502, 1511, 1520, 1588, 1810, 3039, 3052, 3071, 3080, 3085, 3096, 3100, 3106, 3115, 3119, 3162, 3185, 3544, 3662, 3718, 3762
Zero-point energy: 183.4 kcal/mol
Entropy at 298.15 K (vibrations below 60 cm^-1 counted as 60): 654.5 J/(mol K)
Rotational constants (GHz): 0.408, 0.154, 0.144